**Calculated heats of reaction (isolated molecules, 298.15 K, machine-learned potential, ±0.03 eV)**

| reaction | type | heat of reaction (eV) |
| --- | --- | --- |
| COC1CCCC1C=O + [H][H] = COC1CCCC1CO | hydrogenation of the C=O bond | -0.791 |
| C=CCCC(CC)CO + Cl = CCC(CO)CCC(C)Cl | addition of hydrogen chloride to the C=C bond | -0.775 |
| CN(CS(C)=O)[N+](=O)[O-] + ClCl = CN(C(Cl)S(C)=O)[N+](=O)[O-] + Cl | chlorination of a saturated carbon | -1.122 |